## Geometry and vibrations of C=C[C@H](C)S/C=C\F, C6H9FS, computed (gas phase, Å, at the energy minimum)

Vibrational wavenumbers, cm⁻¹: 32, 77, 91, 134, 204, 230, 300, 310, 320, 454, 458, 639, 667, 734, 742, 823, 882, 887, 938, 984, 1018, 1051, 1058, 1110, 1194, 1237, 1254, 1314, 1329, 1367, 1412, 1461, 1501, 1504, 1680, 1685, 3042, 3066, 3122, 3130, 3142, 3156, 3188, 3236, 3238
Zero-point energy: 84.9 kcal/mol
Entropy at 298.15 K (vibrations below 60 cm^-1 counted as 60): 406.1 J/(mol K)
Rotational constants (GHz): 3.033, 0.941, 0.749

17
C6H9FS
H 1.5031 1.5726 -2.3716
C 0.6088 -1.8115 0.1911
H -1.7381 2.4538 0.4345
H 1.2586 -3.8032 -0.2354
H -0.6458 2.1039 1.7782
C 0.5132 1.2098 -0.5466
S -0.0646 -0.6880 1.3425
H -0.0778 0.6202 -2.4811
C -1.3419 1.6608 1.0663
F 0.4729 -3.6438 1.6256
H 1.2598 1.7174 0.0547
C 0.8101 -3.0987 0.4466
H 0.9228 -1.4239 -0.7685
C 0.6570 1.1274 -1.8691
H -2.1624 1.2099 1.6218
H -1.3411 0.1699 -0.4924
C -0.6346 0.6232 0.2035